## Bond dissociation enthalpies of CC(N)(O)c1ccco1 (computed, isolated molecules, 298.15 K, machine-learned potential, ±0.5 kcal/mol)

bond: radicals formed, bond dissociation enthalpy (kcal/mol)
C-N: C[C](O)c1ccco1 + [NH2], 73.4
C-C: [CH3] + N[C](O)c1ccco1, 74.5
C-O: C[C](N)c1ccco1 + [OH], 80.4
N-H: CC([NH])(O)c1ccco1 + [H], 102.3
C-H: [CH2]C(N)(O)c1ccco1 + [H], 103.6
O-H: CC(N)([O])c1ccco1 + [H], 106.3
C-C: C[C](N)O + [c]1ccco1, 106.8
C-H: CC(N)(O)c1c[c]co1 + [H], 119.8
C-H: CC(N)(O)c1cc[c]o1 + [H], 119.9
C-H: CC(N)(O)c1[c]cco1 + [H], 120.6